## Bond lengths and angles, calculated (gas phase, atoms numbered as in the SMILES, hydrogens last)

### CC(C)c1cc(Cc2ccccc2)n[nH]1

bond: length (Å)
- C1-C2: 1.530
- C2-C3: 1.523
- C2-C4: 1.497
- C4:C5: 1.378
- C5:C6: 1.414
- C6-C7: 1.494
- C7-C8: 1.511
- C8:C9: 1.392
- C9:C10: 1.393
- C10:C11: 1.389
- C11:C12: 1.393
- C12:C13: 1.388
- C6:N14: 1.328
- N14:N15: 1.350
- N15:C4: 1.355
- C13:C8: 1.396

angle: value (degrees)
- C1-C2-C3: 110.7
- C1-C2-C4: 110.7
- C3-C2-C4: 110.9
- C2-C4-C5: 132.3
- C2-C4-N15: 122.2
- C5-C4-N15: 105.5
- C4-C5-C6: 105.4
- C5-C6-C7: 128.2
- C5-C6-N14: 111.3
- C7-C6-N14: 120.5
- C6-C7-C8: 112.5
- C7-C8-C9: 121.1
- C7-C8-C13: 120.1
- C9-C8-C13: 118.8

### CC(C)C[C@H](O)Cl

bond: length (Å)
- C1-C2: 1.524
- C2-C3: 1.525
- C2-C4: 1.525
- C4-C5: 1.508
- C5-O6: 1.386
- C5-Cl7: 1.818

angle: value (degrees)
- C1-C2-C3: 110.4
- C1-C2-C4: 109.3
- C3-C2-C4: 112.1
- C2-C4-C5: 115.8
- C4-C5-O6: 108.1
- C4-C5-Cl7: 110.4
- O6-C5-Cl7: 110.1